## Computed conformers (isolated molecules, atoms numbered as in the SMILES, hydrogens last, ±0.1 kcal/mol)

### N#CC[C@@H](N)C(=O)NCCC(=O)O

{"conformer": "1", "shape": "C2-C3-C4-N5 -57°; C3-C4-N5-H17 -76°; C3-C4-C6-O7 40°; C4-C6-N8-C9 172°; C6-N8-C9-C10 -77°", "relative_energy_kcal_per_mol": 0.00}
{"conformer": "2", "shape": "C2-C3-C4-N5 59°; C3-C4-N5-H17 48°; C3-C4-C6-O7 35°; C4-C6-N8-C9 -174°; C6-N8-C9-C10 83°", "relative_energy_kcal_per_mol": 0.33}
{"conformer": "3", "shape": "C2-C3-C4-N5 -179°; C3-C4-N5-H17 -167°; C3-C4-C6-O7 -74°; C4-C6-N8-C9 -168°; C6-N8-C9-C10 90°; hydrogen bond N8-H···O12 2.29 Å", "relative_energy_kcal_per_mol": 0.43}
{"conformer": "4", "shape": "C2-C3-C4-N5 165°; C3-C4-N5-H17 86°; C3-C4-C6-O7 -100°; C4-C6-N8-C9 -168°; C6-N8-C9-C10 64°", "relative_energy_kcal_per_mol": 1.79}
{"conformer": "5", "shape": "C2-C3-C4-N5 170°; C3-C4-N5-H17 89°; C3-C4-C6-O7 -97°; C4-C6-N8-C9 -173°; C6-N8-C9-C10 -79°", "relative_energy_kcal_per_mol": 4.33}

### N#CC[C@@H](N)C(=O)NCO

{"conformer": "1", "shape": "C2-C3-C4-N5 58°; C3-C4-N5-H14 -71°; C3-C4-C6-O7 28°; C4-C6-N8-C9 178°; C6-N8-C9-O10 -64°", "relative_energy_kcal_per_mol": 0.00}
{"conformer": "2", "shape": "C2-C3-C4-N5 61°; C3-C4-N5-H14 -165°; C3-C4-C6-O7 69°; C4-C6-N8-C9 173°; C6-N8-C9-O10 -63°", "relative_energy_kcal_per_mol": 0.50}
{"conformer": "3", "shape": "C2-C3-C4-N5 -55°; C3-C4-N5-H14 -160°; C3-C4-C6-O7 73°; C4-C6-N8-C9 177°; C6-N8-C9-O10 65°; hydrogen bond O10-H···O7 2.29 Å", "relative_energy_kcal_per_mol": 2.06}
{"conformer": "4", "shape": "C2-C3-C4-N5 -59°; C3-C4-N5-H14 -173°; C3-C4-C6-O7 61°; C4-C6-N8-C9 -178°; C6-N8-C9-O10 66°", "relative_energy_kcal_per_mol": 3.07}

19
N#CC[C@@H](N)C(=O)NCO conformer 1, 0.00 kcal/mol
N 4.1506 -1.2294 -0.3632
C 3.1788 -0.6491 -0.5993
C 1.9138 0.0404 -0.8395
C 0.7726 -0.6820 -0.1107
N 0.9349 -0.8134 1.3285
C -0.5421 0.0186 -0.4476
O -0.6973 0.6246 -1.5001
N -1.5131 -0.1026 0.4755
C -2.7744 0.5680 0.2554
O -2.6490 1.9637 0.2378
H 1.9940 1.0674 -0.4810
H 1.7086 0.0841 -1.9067
H 0.6893 -1.6914 -0.5198
H 1.6663 -1.4783 1.5419
H 1.2118 0.0708 1.7382
H -1.2542 -0.4882 1.3687
H -3.4409 0.3128 1.0725
H -3.1885 0.2076 -0.6860
H -2.1612 2.1763 -0.5644

19
N#CC[C@@H](N)C(=O)NCO conformer 2, 0.50 kcal/mol
N 0.8989 1.3494 -3.9448
C 0.3592 1.1992 -2.9334
C -0.2564 0.9582 -1.6302
C 0.2124 -0.3776 -1.0438
N 1.6550 -0.3540 -0.8478
C -0.5337 -0.5595 0.2721
O -1.7400 -0.7640 0.2836
N 0.2052 -0.4463 1.3924
C -0.4691 -0.4580 2.6717
O -1.3482 0.6208 2.8326
H -1.3395 0.9443 -1.7316
H 0.0189 1.7725 -0.9589
H -0.1346 -1.1783 -1.7025
H 2.0046 -1.2912 -0.6976
H 2.1168 -0.0037 -1.6783
H 1.1418 -0.0908 1.2859
H 0.2821 -0.3821 3.4511
H -0.9998 -1.4055 2.7608
H -2.0737 0.4667 2.2186

19
N#CC[C@@H](N)C(=O)NCO conformer 3, 2.06 kcal/mol
N 1.3612 1.8324 2.1664
C 1.6350 1.3867 1.1358
C 1.9735 0.8188 -0.1709
C 1.1444 -0.4275 -0.4961
N 1.2811 -1.4207 0.5590
C -0.3070 0.0071 -0.6749
O -0.6520 0.6207 -1.6781
N -1.1429 -0.2919 0.3296
C -2.5172 0.1565 0.2587
O -3.2182 -0.4474 -0.7912
H 3.0356 0.5736 -0.1797
H 1.7932 1.5686 -0.9394
H 1.4728 -0.7732 -1.4793
H 1.0235 -2.3388 0.2231
H 2.2350 -1.4776 0.8882
H -0.7718 -0.7978 1.1168
H -2.5169 1.2414 0.1484
H -3.0110 -0.1194 1.1844
H -2.8184 -0.1116 -1.6005

19
N#CC[C@@H](N)C(=O)NCO conformer 4, 3.07 kcal/mol
N -1.1508 2.9412 0.6762
C -0.4972 2.1737 1.2425
C 0.2776 1.1315 1.9180
C -0.0393 -0.2418 1.3121
N -1.4523 -0.5165 1.4501
C 0.5843 -0.2954 -0.0853
O 1.7954 -0.1774 -0.2209
N -0.2404 -0.4626 -1.1374
C 0.3351 -0.5518 -2.4634
O 1.1196 -1.6983 -2.6329
H 0.0143 1.1303 2.9734
H 1.3388 1.3432 1.8077
H 0.5119 -0.9783 1.8971
H -1.7009 -1.4517 1.1649
H -2.0326 0.1579 0.9688
H -1.2073 -0.6789 -0.9811
H -0.4757 -0.6022 -3.1825
H 0.9235 0.3496 -2.6296
H 1.8962 -1.5726 -2.0776

### N#CC[C@@H](N)C(=O)NCc1ccc(Cl)cc1

{"conformer": "1", "shape": "C2-C3-C4-N5 -57°; C3-C4-N5-H20 -75°; C3-C4-C6-O7 37°; C4-C6-N8-C9 174°; C6-N8-C9-C10 -104°; hydrogen bond N8-H···N5 2.15 Å", "relative_energy_kcal_per_mol": 0.00}
{"conformer": "2", "shape": "C2-C3-C4-N5 58°; C3-C4-N5-H20 -72°; C3-C4-C6-O7 31°; C4-C6-N8-C9 178°; C6-N8-C9-C10 -87°", "relative_energy_kcal_per_mol": 0.31}
{"conformer": "3", "shape": "C2-C3-C4-N5 58°; C3-C4-N5-H20 -71°; C3-C4-C6-O7 34°; C4-C6-N8-C9 -172°; C6-N8-C9-C10 86°", "relative_energy_kcal_per_mol": 0.43}
{"conformer": "4", "shape": "C2-C3-C4-N5 60°; C3-C4-N5-H20 -165°; C3-C4-C6-O7 71°; C4-C6-N8-C9 172°; C6-N8-C9-C10 -86°", "relative_energy_kcal_per_mol": 0.79}
{"conformer": "5", "shape": "C2-C3-C4-N5 62°; C3-C4-N5-H20 -162°; C3-C4-C6-O7 74°; C4-C6-N8-C9 -178°; C6-N8-C9-C10 94°", "relative_energy_kcal_per_mol": 1.04}

### N#CC[C@@H](N)C(=O)NCc1ccncc1

{"conformer": "1", "shape": "C2-C3-C4-N5 -57°; C3-C4-N5-H19 -76°; C3-C4-C6-O7 37°; C4-C6-N8-C9 175°; C6-N8-C9-C10 -105°", "relative_energy_kcal_per_mol": 0.00}
{"conformer": "2", "shape": "C2-C3-C4-N5 57°; C3-C4-N5-H19 -72°; C3-C4-C6-O7 35°; C4-C6-N8-C9 -176°; C6-N8-C9-C10 91°", "relative_energy_kcal_per_mol": 0.54}
{"conformer": "3", "shape": "C2-C3-C4-N5 -53°; C3-C4-N5-H19 -75°; C3-C4-C6-O7 39°; C4-C6-N8-C9 -177°; C6-N8-C9-C10 92°", "relative_energy_kcal_per_mol": 0.58}
{"conformer": "4", "shape": "C2-C3-C4-N5 61°; C3-C4-N5-H19 -164°; C3-C4-C6-O7 71°; C4-C6-N8-C9 172°; C6-N8-C9-C10 -87°", "relative_energy_kcal_per_mol": 0.96}
{"conformer": "5", "shape": "C2-C3-C4-N5 61°; C3-C4-N5-H19 -162°; C3-C4-C6-O7 74°; C4-C6-N8-C9 180°; C6-N8-C9-C10 91°", "relative_energy_kcal_per_mol": 1.18}

### N#CCCNC(=O)[C@@H](N)C(F)(F)F

{"conformer": "1", "shape": "C2-C3-C4-N5 57°; C3-C4-N5-C6 72°; C4-N5-C6-O7 6°; N5-C6-C8-N9 23°; C6-C8-N9-H20 73°", "relative_energy_kcal_per_mol": 0.00}
{"conformer": "2", "shape": "C2-C3-C4-N5 63°; C3-C4-N5-C6 77°; C4-N5-C6-O7 7°; N5-C6-C8-N9 -20°; C6-C8-N9-H20 169°", "relative_energy_kcal_per_mol": 1.23}
{"conformer": "3", "shape": "C2-C3-C4-N5 59°; C3-C4-N5-C6 75°; C4-N5-C6-O7 0°; N5-C6-C8-N9 -170°; C6-C8-N9-H20 -138°; hydrogen bond N9-H···O7 2.08 Å", "relative_energy_kcal_per_mol": 1.31}
{"conformer": "4", "shape": "C2-C3-C4-N5 179°; C3-C4-N5-C6 75°; C4-N5-C6-O7 -3°; N5-C6-C8-N9 17°; C6-C8-N9-H20 77°", "relative_energy_kcal_per_mol": 1.56}

### N#CCCNC(=O)[C@@H](N)Cl

{"conformer": "1", "shape": "C2-C3-C4-N5 -63°; C3-C4-N5-C6 -78°; C4-N5-C6-O7 -10°; N5-C6-C8-N9 154°; C6-C8-N9-H17 42°", "relative_energy_kcal_per_mol": 0.00}
{"conformer": "2", "shape": "C2-C3-C4-N5 62°; C3-C4-N5-C6 80°; C4-N5-C6-O7 -3°; N5-C6-C8-N9 156°; C6-C8-N9-H17 42°", "relative_energy_kcal_per_mol": 0.19}
{"conformer": "3", "shape": "C2-C3-C4-N5 57°; C3-C4-N5-C6 72°; C4-N5-C6-O7 5°; N5-C6-C8-N9 23°; C6-C8-N9-H17 71°", "relative_energy_kcal_per_mol": 1.11}
{"conformer": "4", "shape": "C2-C3-C4-N5 178°; C3-C4-N5-C6 78°; C4-N5-C6-O7 -8°; N5-C6-C8-N9 156°; C6-C8-N9-H17 42°", "relative_energy_kcal_per_mol": 1.26}
{"conformer": "5", "shape": "C2-C3-C4-N5 -59°; C3-C4-N5-C6 -72°; C4-N5-C6-O7 -5°; N5-C6-C8-N9 16°; C6-C8-N9-H17 74°", "relative_energy_kcal_per_mol": 1.41}

18
N#CCCNC(=O)[C@@H](N)Cl conformer 1, 0.00 kcal/mol
N 1.7927 -2.9772 -0.9843
C 1.1466 -2.1517 -1.4721
C 0.3823 -1.0453 -2.0466
C 0.9136 0.2966 -1.5341
N 0.7705 0.4290 -0.1012
C -0.4423 0.7353 0.4201
O -1.3958 1.0804 -0.2503
C -0.5472 0.6168 1.9343
N -1.5512 1.4655 2.4030
Cl -0.8431 -1.1960 2.2194
H -0.6665 -1.1511 -1.7721
H 0.4559 -1.0896 -3.1325
H 0.3471 1.0987 -1.9989
H 1.9643 0.4111 -1.7894
H 1.4273 -0.0531 0.4899
H 0.3988 0.7876 2.4379
H -2.3669 1.4305 1.8069
H -1.7863 1.3126 3.3703

18
N#CCCNC(=O)[C@@H](N)Cl conformer 2, 0.19 kcal/mol
N 2.4559 2.2410 1.6381
C 2.3113 1.6961 0.6287
C 2.1143 0.9466 -0.6110
C 1.6765 -0.4897 -0.3145
N 0.4146 -0.5340 0.3885
C -0.7444 -0.3849 -0.2856
O -0.7971 -0.1643 -1.4812
C -2.0119 -0.5254 0.5478
N -3.0545 0.1633 -0.0731
Cl -2.2649 -2.3604 0.7113
H 3.0449 0.9460 -1.1770
H 1.3514 1.4387 -1.2120
H 2.4245 -0.9961 0.2902
H 1.5657 -1.0195 -1.2581
H 0.3945 -0.7356 1.3714
H -1.8743 -0.2121 1.5779
H -3.0484 0.0129 -1.0728
H -3.9578 -0.0224 0.3314

18
N#CCCNC(=O)[C@@H](N)Cl conformer 3, 1.11 kcal/mol
N -2.1079 2.3849 0.5787
C -0.9565 2.3040 0.6470
C 0.4904 2.1209 0.7453
C 0.8201 0.7647 1.3782
N 0.2376 -0.3287 0.6386
C 0.7395 -0.6780 -0.5676
O 1.7315 -0.1711 -1.0509
C -0.0264 -1.8271 -1.2391
N -1.3600 -1.9407 -0.7452
Cl 0.0771 -1.6179 -3.0261
H 0.9170 2.9296 1.3372
H 0.9212 2.1631 -0.2539
H 1.9016 0.6465 1.3911
H 0.4468 0.7216 2.3984
H -0.6254 -0.7564 0.9290
H 0.5140 -2.7472 -1.0304
H -1.9317 -1.1699 -1.0687
H -1.7889 -2.7982 -1.0615

18
N#CCCNC(=O)[C@@H](N)Cl conformer 4, 1.26 kcal/mol
N -1.4779 -4.4708 -0.0381
C -0.9179 -3.4832 0.1786
C -0.2559 -2.2100 0.4543
C -1.2113 -1.0382 0.2154
N -0.5710 0.2229 0.5289
C 0.3062 0.7714 -0.3417
O 0.7095 0.1975 -1.3343
C 0.7715 2.1818 -0.0015
N 2.0124 2.4189 -0.5932
Cl -0.6095 3.2802 -0.5904
H 0.0895 -2.2090 1.4872
H 0.6096 -2.1061 -0.1975
H -2.0936 -1.1380 0.8423
H -1.5249 -1.0363 -0.8275
H -0.9676 0.8095 1.2407
H 0.7861 2.3745 1.0665
H 2.0454 2.0512 -1.5343
H 2.2992 3.3835 -0.5554